Computed electron affinities of radicals (gas phase, 298.15 K, from a machine-learned potential, ±0.5 kcal/mol):

radical	anion	electron affinity (kcal/mol)
[C]#Cc1ccc(C=O)cn1	[C-]#Cc1ccc(C=O)cn1	88.4